A distorted molecule, computed positions (Å) and forces (eV/Å, ±0.009). Atoms in the order of the SMILES, hydrogens last

**C=C[C@H](C=O)N/C=C\C(=O)OC**

Energy above the relaxed shape: 0.159 eV

{"atoms": ["C", "C", "C", "C", "O", "N", "C", "C", "C", "O", "O", "C", "H", "H", "H", "H", "H", "H", "H", "H", "H", "H", "H"],
 "positions": [[1.738, -3.571, -0.338], [1.037, -2.655, 0.325], [1.517, -1.249, 0.562], [1.881, -1.102, 2.03], [1.381, -0.288, 2.762], [0.541, -0.256, 0.219], [0.043, -0.134, -1.028], [-0.841, 0.805, -1.451], [-1.348, 1.816, -0.55], [-1.047, 1.932, 0.627], [-2.217, 2.652, -1.154], [-2.747, 3.668, -0.302], [1.37, -4.577, -0.467], [2.702, -3.334, -0.772], [0.065, -2.892, 0.744], [2.457, -1.11, 0.01], [2.643, -1.815, 2.382], [0.255, 0.421, 0.917], [0.394, -0.876, -1.735], [-1.176, 0.8, -2.474], [-1.95, 4.301, 0.08], [-3.425, 4.241, -0.924], [-3.331, 3.18, 0.62]],
 "forces": [[0.057, -0.011, -0.035], [-0.052, 0.016, 0.038], [-0.001, -0.018, 0.033], [-0.023, 0.017, -0.036], [0.005, -0.003, 0.009], [-0.009, 0.018, 0.021], [-0.017, 0.009, -0.022], [0.005, -0.002, 0.024], [0.042, -0.018, 0.012], [0.0, -0.015, -0.027], [-0.084, 0.09, 0.123], [-1.137, -1.069, 1.774], [-0.013, -0.009, -0.001], [-0.017, 0.001, 0.008], [0.027, 0.007, -0.009], [0.013, 0.001, -0.008], [0.01, -0.008, 0.003], [0.003, -0.003, -0.002], [0.007, -0.009, 0.0], [-0.002, -0.001, -0.006], [-0.043, -0.066, 0.082], [-0.057, -0.04, 0.06], [1.289, 1.112, -2.039]]}